Calculated enthalpies of isomers (gas phase, 298.15 K):

C4H8BrNO2S (±0.8 kJ/mol)

| isomer | enthalpy above the lowest of these (kJ/mol) |
| --- | --- |
| CS(=O)(=O)C/N=C/CBr | 0 |
| CS(=O)(=O)C/N=C\CBr | 10 |

C10H14O4 (±1 kJ/mol)

| isomer | enthalpy above the lowest of these (kJ/mol) |
| --- | --- |
| COC(=O)CC(=O)/C=C(\O)C1CCC1 | 0 |
| COC(=O)CC(=O)/C=C(/O)C1CCC1 | 41 |

C7H11Br2FN2O (±1 kJ/mol)

| isomer | enthalpy above the lowest of these (kJ/mol) |
| --- | --- |
| NC(=O)[C@@H]1N[C@@H](Br)CC[C@H](Br)[C@H]1F | 0 |
| NC(=O)[C@@H]1N[C@@H](Br)CC[C@@H](Br)[C@H]1F | 2 |
| NC(=O)[C@@H]1N[C@@H](Br)CC[C@@H](Br)[C@@H]1F | 5 |
| NC(=O)[C@@H]1N[C@@H](Br)CC[C@H](Br)[C@@H]1F | 14 |

C5H7F2N3 (±1.9 kJ/mol)

| isomer | enthalpy above the lowest of these (kJ/mol) |
| --- | --- |
| NCc1ncc(C(F)F)[nH]1 | 0 |
| CNc1c[nH]c(C(F)F)n1 | 23 |
| CCn1cnc(C(F)F)n1 | 36 |

C11H18O3 (±1 kJ/mol)

| isomer | enthalpy above the lowest of these (kJ/mol) |
| --- | --- |
| C=C[C@@H](COC)C[C@@H](C=C)CC(=O)O | 0 |
| C=C[C@H](CC(=O)O)C[C@@H](C=C)COC | 8 |

C9H14O2 (±2 kJ/mol)

| isomer | enthalpy above the lowest of these (kJ/mol) |
| --- | --- |
| CC(C)(C)/C=C/C=C/C(=O)O | 0 |
| CC(C)/C=C/C=C/CC(=O)O | 18 |
| CC(=O)/C=C/C(=O)CC(C)C | 39 |
| CCCC(=O)/C=C/CC(C)=O | 43 |
| CC(=O)O/C=C\C=C\C(C)C | 48 |
| CC(C)(C)C=C=CCC(=O)O | 71 |
| CC(=O)C/C=C/C=C/CCO | 104 |
| O=C(/C=C/C1CCC1)CCO | 133 |
| O=C(/C=C/CO)CC1CCC1 | 147 |
| OC/C=C/C=C/C=C\CCO | 164 |
| CO/C=C/C=C/C=C/CCO | 185 |
| COC/C=C/C=C/C=C/CO | 210 |

C6H11N (±1.4 kJ/mol)

| isomer | enthalpy above the lowest of these (kJ/mol) |
| --- | --- |
| C=C(C)C/C=C\N | 0 |
| C=C(C)/C=C/CN | 7 |
| C=CCC/C=C\N | 16 |
| C=C/C=C/CCN | 16 |
| C=CN[C@@H](C)C=C | 32 |
| N/C=C/C1CCC1 | 33 |
| C=CC/C=C/CN | 37 |
| C=CCN/C=C/C | 38 |
| C=C/C=C/N(C)C | 40 |
| C/N=C/C1CCC1 | 42 |
| N/C=C\CC1CC1 | 43 |
| C=CCN(C)C=C | 60 |

C12H10F3NO2 (±1.2 kJ/mol)

| isomer | enthalpy above the lowest of these (kJ/mol) |
| --- | --- |
| NC(=O)[C@@H](C=O)/C=C/c1ccc(C(F)(F)F)cc1 | 0 |
| NC(=O)[C@@H](C=O)/C=C\c1ccc(C(F)(F)F)cc1 | 1 |